## Computed reaction enthalpies from bond strengths (isolated molecules, 298.15 K, bond dissociation enthalpies in kcal/mol, ±0.5 kcal/mol)

NC(=O)CCCCCCO + BrBr → OCCCBr + NC(=O)CCCBr: ΔH -8.0 kcal/mol
  broken: C-C in NC(=O)CCCCCCO 90.8, Br-Br in BrBr 46.0
  formed: C-Br in OCCCBr 72.1, C-Br in NC(=O)CCCBr 72.7